# Bond lengths and angles of CS(=O)(=O)[C@@H]1NC(=O)[C@@H]1OC(F)(F)F, computed (gas phase, atoms numbered as in the SMILES, hydrogens last)

bond     length (Å)
C1-S2    1.764
S2=O3    1.435
S2=O4    1.430
S2-C5    1.799
C5-N6    1.447
N6-C7    1.377
C7=O8    1.194
C7-C9    1.548
C9-O10   1.404
O10-C11  1.355
C11-F12  1.329
C11-F13  1.314
C11-F14  1.333
C9-C5    1.555
C1-H15   1.088
C1-H16   1.084
C1-H17   1.086
C5-H18   1.090
N6-H19   1.007
C9-H20   1.088

angle      value (degrees)
C1-S2-O3   107.7
C1-S2-O4   109.5
C1-S2-C5   106.1
O3-S2-O4   120.8
O3-S2-C5   104.5
O4-S2-C5   107.2
S2-C5-N6   113.6
S2-C5-C9   119.5
N6-C5-C9   87.2
C5-N6-C7   96.4
N6-C7-O8   134.0
N6-C7-C9   90.0
O8-C7-C9   136.0
C7-C9-O10  115.6